Computed positions (Å) and forces (meV/Å, ±9), one bond to hydrogen stretched or pressed. Atoms in the order of the SMILES, hydrogens last

molecule,bond,relaxed length (Å),length (Å),"force on H, away from its neighbour (meV/Å)",energy above the relaxed shape (meV)
CC(=O)OC/C=C\S,C6–H14,1.083,0.997,3827,151

**CC(=O)OC/C=C\S**

atom,x (Å),y (Å),z (Å),Fx (meV/Å),Fy (meV/Å),Fz (meV/Å)
C1,2.017,1.856,-0.022,2,-13,13
C2,0.967,0.871,-0.438,1,-21,9
O3,0.082,1.096,-1.228,-5,7,-6
O4,1.139,-0.305,0.182,9,11,5
C5,0.152,-1.327,-0.096,-50,37,-82
C6,-0.979,-1.280,0.873,-763,1073,-3432
C7,-2.241,-0.924,0.601,-4,26,-68
S8,-2.929,-0.331,-0.894,0,11,-3
H9,1.901,2.077,1.037,-4,2,-4
H10,3.005,1.426,-0.164,8,-3,0
H11,1.911,2.764,-0.604,-4,17,-8
H12,-0.187,-1.228,-1.123,17,-9,-3
H13,0.703,-2.257,0.015,10,-6,7
H14,-0.777,-1.570,1.805,775,-1117,3577
H15,-2.984,-1.001,1.385,19,-4,-5
H16,-1.793,0.160,-1.412,-12,-11,3